Deprotonation enthalpies of CSC=C=CO (calculated, isolated molecules, 298.15 K, machine-learned potential, ±0.018 eV)

ion formed   atom  deprotonation enthalpy (eV)
CSC=C=C[O-]  O     15.042